**Isomers (calculated, isolated molecules, 298.15 K, ±3 kJ/mol)**

**C13H24N4O**

isomer: enthalpy above the lowest of these (kJ/mol)
CN[C@@]12CC[C@@H]1O[C@@H](/N=N/C1CCCCC1)NC2: 227
CO[C@@H]1CCCC[C@H](CCn2ccnn2)[C@@H]1CN: 164
NC[C@@H]1CNC[C@H]2OCC[C@@]12/C=N/[C@@H]1CCNC1: 135
C=CCNC[C@@]12CNCN[C@H]1CCC[C@H]2C(N)=O: 41
O=C(N[C@@H]1C[C@@H]2CNCN[C@H]2C1)[C@H]1CCCNC1: 0

**C17H16O**

C(/Oc1ccccc1)=C(\c1ccccc1)C1CC1: 138
C=Cc1ccc([C@@H](C)c2ccccc2)cc1C=O: 33
CC(=O)C/C=C/c1cccc(-c2ccccc2)c1: 0